# Enthalpies of isomers, calculated (gas phase, 298.15 K)

## C14H13NO2 (±0.7 kcal/mol)

| isomer | ΔH relative to the lowest isomer listed (kcal/mol) |
| --- | --- |
| C=C[C@@H](OC/C=C/C=O)c1ccc(C#N)cc1 | 0.0 |
| C=C(CO/C=C\c1ccncc1)c1ccco1 | 1.5 |
| Cc1ccc(Cc2cccc([N+](=O)[O-])c2)cc1 | 6.7 |

## C9H12O3 (±0.2 kcal/mol)

| isomer | ΔH relative to the lowest isomer listed (kcal/mol) |
| --- | --- |
| O=CC(=O)/C=C/[C@@H](O)C1CCC1 | 0.0 |
| O=CC(=O)/C=C\[C@@H](O)C1CCC1 | 1.1 |

## C8H12O2 (±0.2 kcal/mol)

| isomer | ΔH relative to the lowest isomer listed (kcal/mol) |
| --- | --- |
| C=C(/C=C/COC)C(C)=O | 0.0 |
| C=C(/C=C\COC)C(C)=O | 1.3 |

## C8H12O5S (±0.2 kcal/mol)

| isomer | ΔH relative to the lowest isomer listed (kcal/mol) |
| --- | --- |
| C=C[C@@H](O/C=C\OC(C)=O)S(C)(=O)=O | 0.0 |
| C=C[C@@H](O/C=C/OC(C)=O)S(C)(=O)=O | 0.2 |